Enthalpies of isomers of C13H20N4O2S, computed (gas phase, 298.15 K, ±1.3 kJ/mol):

isomer,ΔH relative to the lowest isomer listed (kJ/mol)
CCO[C@H]1CCC[C@@H](/N=N/c2nccs2)N(C(C)=O)C1,0
CCO[C@H]1CCC[C@H](/N=N/c2nccs2)N(C(C)=O)C1,14